Vibrations (computed, isolated molecules, harmonic)

**CC[C@@H]1CCCC[C@H]1C(N)=O, C9H17NO**

Harmonic vibrations (cm^-1): 43, 72, 88, 122, 147, 155, 222, 238, 268, 313, 344, 377, 419, 450, 497, 533, 589, 639, 755, 771, 799, 846, 864, 892, 905, 960, 963, 1016, 1037, 1059, 1069, 1082, 1094, 1120, 1124, 1180, 1183, 1237, 1249, 1266, 1297, 1314, 1318, 1346, 1364, 1372, 1380, 1389, 1393, 1401, 1418, 1429, 1489, 1491, 1492, 1496, 1508, 1509, 1516, 1624, 1760, 2996, 2999, 3009, 3016, 3024, 3029, 3033, 3039, 3064, 3074, 3076, 3082, 3085, 3112, 3120, 3609, 3754
Zero-point energy: 666.4 kJ/mol
Entropy at 298.15 K (vibrations below 60 cm^-1 counted as 60): 449.7 J/(mol K)
Rotational constants (GHz): 1.187, 1.013, 0.631

**CC#C/C=C\c1cccc(C2CC2)c1, C14H14**

Harmonic vibrations (cm^-1): 10, 28, 56, 67, 112, 114, 157, 212, 228, 287, 342, 351, 387, 397, 425, 507, 515, 543, 633, 668, 704, 706, 759, 786, 809, 812, 832, 900, 902, 923, 938, 965, 982, 991, 1016, 1052, 1052, 1058, 1076, 1091, 1111, 1133, 1138, 1183, 1189, 1207, 1224, 1253, 1269, 1320, 1357, 1416, 1419, 1451, 1475, 1477, 1489, 1491, 1507, 1531, 1624, 1649, 1660, 2286, 3042, 3114, 3121, 3140, 3143, 3153, 3170, 3172, 3174, 3179, 3200, 3223, 3228, 3241
Zero-point energy: 613.4 kJ/mol
Entropy at 298.15 K (vibrations below 60 cm^-1 counted as 60): 488.5 J/(mol K)
Rotational constants (GHz): 0.804, 0.604, 0.356

**O=C1CCCN1[N+](=O)[O-], C4H6N2O3**

Harmonic vibrations (cm^-1): 60, 111, 156, 239, 240, 391, 468, 534, 595, 632, 693, 782, 821, 858, 907, 954, 1023, 1038, 1099, 1180, 1199, 1218, 1265, 1271, 1314, 1325, 1359, 1393, 1471, 1507, 1535, 1637, 1842, 3061, 3064, 3081, 3138, 3145, 3151
Zero-point energy: 297.6 kJ/mol
Entropy at 298.15 K (vibrations below 60 cm^-1 counted as 60): 367.8 J/(mol K)
Rotational constants (GHz): 2.791, 1.607, 1.064

**O=C(CC(F)(F)F)O/N=C\[SiH3], C4H6F3NO2Si**

Harmonic vibrations (cm^-1): 27, 56, 87, 101, 122, 143, 161, 190, 334, 355, 368, 408, 512, 524, 546, 577, 609, 635, 668, 704, 814, 868, 897, 898, 930, 942, 954, 968, 976, 1130, 1155, 1223, 1292, 1315, 1318, 1428, 1444, 1631, 1854, 2273, 2287, 2294, 3103, 3152, 3153
Zero-point energy: 271.7 kJ/mol
Entropy at 298.15 K (vibrations below 60 cm^-1 counted as 60): 456.3 J/(mol K)
Rotational constants (GHz): 2.592, 0.382, 0.356